Isomers, calculated (gas phase, 298.15 K):

C9H11BN2O4 (±0.7 kcal/mol)

isomer                                enthalpy above the lowest of these (kcal/mol)
O=C(O)OB(O)[C@@H]1CCCc2ncncc21        0.0
C/N=C(/CB(O)O)c1ccc([N+](=O)[O-])cc1  79.2

C8H15N (±0.19 kcal/mol)

isomer             enthalpy above the lowest of these (kcal/mol)
C=C(C)/C=C\CN(C)C  4.0
C=C(C)/C=C/CN(C)C  0.0

C8H16O5S (±0.6 kcal/mol)

isomer                              enthalpy above the lowest of these (kcal/mol)
COCCC(=O)O[C@@H](C)CS(C)(=O)=O      8.7
CC(C)(C)COC(=O)[C@@H](O)S(C)(=O)=O  0.0

C11H18O2S (±0.2 kcal/mol)

isomer                          enthalpy above the lowest of these (kcal/mol)
COC(=O)[C@@]12CCCC[C@H]1CSCC2   0.0
COC(=O)[C@@]12CCCC[C@@H]1CSCC2  1.8